Proton affinities, computed (isolated molecules, 298.15 K, ±0.5 kcal/mol):

C=CCSSC

ion formed	atom	proton affinity (kcal/mol)
C=CCS[SH+]C	S	195.0
C=CC[SH+]SC	S	194.1

Fc1cccnc1

ion formed	atom	proton affinity (kcal/mol)
Fc1ccc[nH+]c1	N	215.7

CC(C)c1cccc(C(=O)NCCl)c1

ion formed	atom	proton affinity (kcal/mol)
CC(C)c1cccc(C(=[OH+])NCCl)c1	O	212.6

c1cc2nnsc2cn1

ion formed	atom	proton affinity (kcal/mol)
c1cc2nnsc2c[nH+]1	N	213.4
c1cc2[nH+]nsc2cn1	N	202.9
c1cc2n[nH+]sc2cn1	N	196.9

CSC(C)(C)CC#N

ion formed	atom	proton affinity (kcal/mol)
C[SH+]C(C)(C)CC#N	S	200.0
CSC(C)(C)CC#[NH+]	N	194.0

CCCS(=O)(=O)NCCc1ccccc1

ion formed	atom	proton affinity (kcal/mol)
CCCS(=O)(=[OH+])NCCc1ccccc1	O	204.1

C=Cc1nc(Br)cs1

ion formed	atom	proton affinity (kcal/mol)
C=Cc1[nH+]c(Br)cs1	N	215.3

CSc1ccc2cccc(OC(C)=O)c2c1

ion formed	atom	proton affinity (kcal/mol)
C[SH+]c1ccc2cccc(OC(C)=O)c2c1	S	203.3
CSc1ccc2cccc(OC(C)=[OH+])c2c1	O	203.1
CSc1ccc2cccc([OH+]C(C)=O)c2c1	O	185.1